**Calculated bonds broken and formed (isolated molecules, 298.15 K, bond dissociation enthalpies in kJ/mol, from a machine-learned potential, ±2 kJ/mol)**

C#CCSCS(C)(=O)=O + hydrogen peroxide, OO → CS(=O)(=O)CSCO + hydroxyacetylene, C#CO; broken C-C in C#CCSCS(C)(=O)=O 496.5, O-O in hydrogen peroxide, OO 209.5; formed C-O in CS(=O)(=O)CSCO 387.0, C-O in hydroxyacetylene, C#CO 512.3; ΔH 706.0 - 899.3 = -193.3 kJ/mol

COC(C)Cl + hydrogen peroxide, OO → methanol, CO + COC(O)Cl; broken C-C in COC(C)Cl 376.1, O-O in hydrogen peroxide, OO 209.5; formed C-O in methanol, CO 384.1, C-O in COC(O)Cl 416.9; ΔH 585.6 - 801.0 = -215.4 kJ/mol

CCc1cc(F)on1 + hydrogen chloride, Cl → Fc1cc(Cl)no1 + ethane, CC; broken C-C in CCc1cc(F)on1 455.7, Cl-H in hydrogen chloride, Cl 431.1; formed C-Cl in Fc1cc(Cl)no1 407.7, C-H in ethane, CC 422.8; ΔH 886.8 - 830.5 = 56.3 kJ/mol

C=Cc1nc2ccc(C#N)cc2[nH]1 + hydrogen peroxide, OO → C=Cc1nc2ccc(O)cc2[nH]1 + N#CO; broken C-C in C=Cc1nc2ccc(C#N)cc2[nH]1 563.8, O-O in hydrogen peroxide, OO 209.5; formed C-O in C=Cc1nc2ccc(O)cc2[nH]1 465.0, C-O in N#CO 491.9; ΔH 773.3 - 956.9 = -183.6 kJ/mol

Nc1ccc(C=CCCl)cc1 + water, O → Nc1ccc(C=CC(O)Cl)cc1 + hydrogen, [H][H]; broken C-H in Nc1ccc(C=CCCl)cc1 333.2, O-H in water, O 496.4; formed C-O in Nc1ccc(C=CC(O)Cl)cc1 324.1, H-H in hydrogen, [H][H] 435.4; ΔH 829.6 - 759.5 = 70.1 kJ/mol